Calculated bonds broken and formed (isolated molecules, 298.15 K, bond dissociation enthalpies in kJ/mol, ±2 kJ/mol):

COc1ncc(O)cn1 + CCl (chloromethane) → COC (dimethyl ether) + Oc1cnc(Cl)nc1
Broken: O-C in COc1ncc(O)cn1 446.2, C-Cl in CCl (chloromethane) 349.7
Formed: O-C in COC (dimethyl ether) 349.5, C-Cl in Oc1cnc(Cl)nc1 392.7
ΔH = 795.9 - 742.2 = 53.7 kJ/mol

COc1ncc(OC(C)=O)cn1 + F (hydrogen fluoride) → CF (fluoromethane) + CC(=O)Oc1cnc(O)nc1
Broken: C-O in COc1ncc(OC(C)=O)cn1 323.6, F-H in F (hydrogen fluoride) 570.3
Formed: C-F in CF (fluoromethane) 461.5, O-H in CC(=O)Oc1cnc(O)nc1 420.8
ΔH = 893.9 - 882.3 = 11.6 kJ/mol